## Reaction energies (computed, isolated molecules, 298.15 K, ±3 kJ/mol)

reaction: type | heat of reaction (kJ/mol) | Gibbs energy of reaction (kJ/mol)
- CC(=O)Oc1cccc(C(N)=O)n1 + water (O) ⇌ acetic acid (CC(=O)O) + NC(=O)c1cccc(O)n1: hydrolysis of the C(=O)-O bond | -28 | -33
- CC(=O)Oc1cccc(C(N)=O)n1 + water (O) ⇌ CC(=O)Oc1cccc(C(=O)O)n1 + ammonia (N): hydrolysis of the C(=O)-N bond | 16 | 18
- N#Cc1c(Cl)cccc1C=NC(N)n1nnc(OCB(O)O)n1 + nitric acid (O[N+](=O)[O-]) ⇌ N#Cc1c(C=NC(N)n2nnc(OCB(O)O)n2)ccc([N+](=O)[O-])c1Cl + water (O): nitration of the aromatic ring with nitric acid | -82 | -72
- N#Cc1c(Cl)cccc1C=NC(N)n1nnc(OCB(O)O)n1 + nitric acid (O[N+](=O)[O-]) ⇌ N#Cc1c(Cl)cc([N+](=O)[O-])cc1C=NC(N)n1nnc(OCB(O)O)n1 + water (O): nitration of the aromatic ring with nitric acid | -107 | -96
- CC(C)(C)C1CN(S)CCO1 + chlorine (ClCl) ⇌ CC(C)(C)C1CN(S)CC(Cl)O1 + hydrogen chloride (Cl): chlorination of a saturated carbon | -135 | -133
- CC(C)(C)C1CN(S)CCO1 + methane (C) ⇌ isobutane (CC(C)C) + CC1CN(S)CCO1: exchange of groups with methane | 14 | 6
- O=C(O)C1CC([N+](=O)[O-])C(=O)O1 + 3 hydrogen ([H][H]) ⇌ NC1CC(C(=O)O)OC1=O + 2 water (O): reduction of the nitro group with hydrogen | -462 | -448
- O=C(O)C1CC([N+](=O)[O-])C(=O)O1 + chlorine (ClCl) ⇌ O=C1OC(Cl)(C(=O)O)CC1[N+](=O)[O-] + hydrogen chloride (Cl): chlorination of a saturated carbon | -107 | -104
- CC(CCC(C)(C)C)C(=O)N=[N+]=[N-] + methane (C) ⇌ CC(C)C(=O)N=[N+]=[N-] + CCC(C)(C)C: exchange of groups with methane | 13 | 1
- CC(CCC(C)(C)C)C(=O)N=[N+]=[N-] + chlorine (ClCl) ⇌ CC(CC(Cl)C(C)(C)C)C(=O)N=[N+]=[N-] + hydrogen chloride (Cl): chlorination of a saturated carbon | -132 | -128